**Electron affinities of radicals (calculated, isolated molecules, 298.15 K, from a machine-learned potential, ±2 kJ/mol)**

radical: anion | electron affinity (kJ/mol)
C=CC(=O)O[CH]S(C)=O: C=CC(=O)O[CH-]S(C)=O | 194
[CH2]S(=O)COC(=O)C=C: C=CC(=O)OCS([CH2-])=O | 198
[CH2]C(=O)NC(O)C(O)Cc1ccco1: [CH2-]C(=O)NC(O)C(O)Cc1ccco1 | 220
CC(=O)[N]C(O)C(O)Cc1ccco1: CC(=O)[N-]C(O)C(O)Cc1ccco1 | 333
CC(=O)NC([O])C(O)Cc1ccco1: CC(=O)NC([O-])C(O)Cc1ccco1 | 297
CC(=O)NC(O)C([O])Cc1ccco1: CC(=O)NC(O)C([O-])Cc1ccco1 | 299
[CH2]C(=O)NN1CCCO1: [CH2-]C(=O)NN1CCCO1 | 163
CC(=O)[N]N1CCCO1: CC(=O)[N-]N1CCCO1 | 200
[CH2]S(=O)(=O)c1ccc(CC)cn1: [CH2-]S(=O)(=O)c1ccc(CC)cn1 | 224
[O]C(O)([SiH3])CS: [O-]C(O)([SiH3])CS | 249
OC(O)([SiH3])C[S]: OC(O)([SiH3])C[S-] | 282
[O]C(=O)CS: O=C([O-])CS | 370
O=C(O)[CH]S: O=C(O)[CH-]S | 170
O=C(O)C[S]: O=C(O)C[S-] | 292